**Computed geometry (gas phase, Å, at the energy minimum)**

21
C8H10N2O
C 0.91 -0.69 2.05
H 1.48 -1.51 1.61
H 1.45 -0.31 2.91
C 2.09 0.97 0.58
C -1.24 -1.04 -2.24
H 2.63 1.36 1.45
H 2.68 0.18 0.13
O -1.63 -2.02 -4.09
C 0.01 -0.08 -0.14
H -0.05 -1.07 2.38
C -0.55 -0.53 -1.12
C -2.62 -0.93 -2.57
H -1.07 1.22 1.98
H -0.24 2.38 0.93
C -0.09 1.58 1.65
C 0.73 0.44 1.03
H -3.41 -0.45 -2.02
H 1.98 1.77 -0.15
N -0.65 -1.71 -3.20
N -2.85 -1.54 -3.69
H 0.44 1.98 2.51

Structure: CC(C)(C)C#Cc1cnon1

17
C5H8ClNO2
H 0.87 3.43 -0.71
H 1.06 0.59 -2.09
H 2.20 0.55 -0.76
O 0.23 2.96 -0.17
C -0.29 -0.66 0.23
H -2.29 -1.17 0.74
C -0.40 0.79 0.34
H -1.20 -1.12 2.10
O 0.52 -1.23 -0.49
C -1.28 -1.46 1.06
H -0.23 -3.16 1.34
Cl 2.38 2.54 -2.01
H -1.15 1.21 0.99
C 1.48 1.17 -1.28
C 0.40 1.64 -0.34
H -1.16 -3.19 0.03
N -1.14 -2.89 1.00

Structure: NCC(=O)/C=C(/O)CCl

17
C5H8ClNO2
C 0.20 -0.04 -0.84
H 0.71 -0.97 -3.34
H 0.09 1.29 3.39
O 1.65 0.64 1.47
Cl -1.76 -0.14 3.23
H 0.55 -0.40 3.56
H -1.08 -1.43 -1.81
H 1.87 0.60 0.50
O 1.37 0.29 -1.05
C -0.70 -0.42 -2.00
C -0.38 -0.06 0.49
N -0.10 -0.37 -3.31
C 0.38 0.27 1.56
H 0.25 0.56 -3.49
H -1.41 -0.35 0.63
C -0.06 0.30 2.99
H -1.58 0.24 -1.97

Structure: NCC(=O)/C=C(\O)CCl

26
C9H15BrO
C 2.63 1.37 0.02
H 2.95 2.35 -0.33
H 4.13 0.30 -1.17
H -0.91 0.16 -2.02
C 1.51 0.66 -0.76
H 0.10 0.46 0.84
C -3.60 -0.87 1.70
H 4.20 -0.19 0.53
C 3.54 0.15 -0.27
C -2.24 -0.28 -0.39
H 1.52 0.95 -1.81
Br -0.53 2.57 -0.28
H -3.80 0.16 1.97
H 2.29 -1.38 -1.38
H -3.57 -1.49 2.59
C -2.29 -0.95 0.96
C 0.10 0.70 -0.22
H -2.90 -0.85 -1.05
C -0.85 -0.19 -0.99
C 2.27 -0.68 -0.55
H 2.38 1.43 1.08
H -0.40 -1.19 -1.00
H -2.70 0.71 -0.31
H -4.42 -1.20 1.05
H 1.92 -1.19 0.34
O -1.32 -1.52 1.43

Structure: CC(=O)CC[C@H](Br)C1CCC1

21
C6H11NO3
H -1.54 3.27 -1.60
H 1.34 -1.58 0.93
C -1.66 2.30 -1.12
H 0.60 0.81 0.42
H -0.67 -0.43 -1.84
O -0.62 1.49 -1.64
H -2.63 1.88 -1.37
O 2.82 0.38 -0.57
N -0.72 0.19 -1.04
C 1.71 -0.08 -1.17
H 3.54 0.26 -1.20
H 0.13 -2.12 -0.22
H -1.57 2.40 -0.04
C -0.40 -1.48 2.87
O 1.70 -0.53 -2.29
H -1.66 -1.00 1.26
C -0.66 -1.26 1.58
H 0.60 -1.74 3.20
C 0.37 -1.34 0.50
H -1.17 -1.41 3.61
C 0.49 -0.01 -0.27

Structure: C=CC[C@H](NOC)C(=O)O